Enthalpies of homolysis, computed (isolated molecules, 298.15 K, from a machine-learned potential, ±0.6 kcal/mol)

COc1ccc(N)cc1C(=O)O:

| bond | radicals formed | enthalpy of homolysis (kcal/mol) |
| --- | --- | --- |
| C-O | [CH3] (methyl radical) + Nc1ccc([O])c(C(=O)O)c1 | 52.5 |
| C-O | C[O] (methoxy radical) + Nc1cc[c]c(C(=O)O)c1 | 100.2 |
| C-N | COc1cc[c]cc1C(=O)O + [NH2] (amino radical) | 104.5 |
| C-C | COc1[c]cc(N)cc1 + O=[C]O | 105.2 |
| C-O | COc1ccc(N)cc1[C]=O + [OH] (hydroxyl radical) | 109.1 |
| C-H | [CH2]Oc1ccc(N)cc1C(=O)O + [H] (hydrogen atom) | 98.3 |
| C-H | COc1[c]cc(N)cc1C(=O)O + [H] (hydrogen atom) | 112.5 |
| C-H | COc1c[c]c(N)cc1C(=O)O + [H] (hydrogen atom) | 113.4 |
| N-H | COc1ccc([NH])cc1C(=O)O + [H] (hydrogen atom) | 90.4 |
| C-H | COc1ccc(N)[c]c1C(=O)O + [H] (hydrogen atom) | 115.6 |
| O-H | COc1ccc(N)cc1C([O])=O + [H] (hydrogen atom) | 109.3 |

NCCNc1cccc(C(F)(F)F)c1:

| bond | radicals formed | enthalpy of homolysis (kcal/mol) |
| --- | --- | --- |
| C-N | [NH2] (amino radical) + [CH2]CNc1cccc(C(F)(F)F)c1 | 88.0 |
| C-C | [CH2]N + [CH2]Nc1cccc(C(F)(F)F)c1 | 76.0 |
| C-N | [CH2]CN + [NH]c1cccc(C(F)(F)F)c1 | 77.2 |
| C-N | [NH]CCN + FC(F)(F)c1c[c]ccc1 | 102.5 |
| C-C | NCCNc1c[c]ccc1 + F[C](F)F | 110.9 |
| C-F | NCCNc1cccc([C](F)F)c1 + [F] (fluorine atom) | 119.5 |
| N-H | [NH]CCNc1cccc(C(F)(F)F)c1 + [H] (hydrogen atom) | 100.2 |
| C-H | N[CH]CNc1cccc(C(F)(F)F)c1 + [H] (hydrogen atom) | 92.6 |
| C-H | NC[CH]Nc1cccc(C(F)(F)F)c1 + [H] (hydrogen atom) | 90.3 |
| N-H | NCC[N]c1cccc(C(F)(F)F)c1 + [H] (hydrogen atom) | 90.6 |
| C-H | NCCNc1[c]ccc(C(F)(F)F)c1 + [H] (hydrogen atom) | 112.9 |
| C-H | NCCNc1c[c]cc(C(F)(F)F)c1 + [H] (hydrogen atom) | 112.7 |
| C-H | NCCNc1cc[c]c(C(F)(F)F)c1 + [H] (hydrogen atom) | 114.9 |
| C-H | NCCNc1[c]c(C(F)(F)F)ccc1 + [H] (hydrogen atom) | 113.8 |

Nc1cc(N)sn1:

| bond | radicals formed | enthalpy of homolysis (kcal/mol) |
| --- | --- | --- |
| C-N | [NH2] (amino radical) + Nc1c[c]ns1 | 105.2 |
| C-N | Nc1c[c]sn1 + [NH2] (amino radical) | 106.0 |
| N-H | [NH]c1cc(N)sn1 + [H] (hydrogen atom) | 92.2 |
| C-H | Nc1[c]c(N)sn1 + [H] (hydrogen atom) | 116.5 |
| N-H | [NH]c1cc(N)ns1 + [H] (hydrogen atom) | 87.3 |

COC(C(=O)CC(C)(C)C)C(C)Oc1nc[nH]c1C:

| bond | radicals formed | enthalpy of homolysis (kcal/mol) |
| --- | --- | --- |
| C-O | [CH3] (methyl radical) + Cc1[nH]cnc1OC(C)C([O])C(=O)CC(C)(C)C | 81.4 |
| C-O | C[O] (methoxy radical) + Cc1[nH]cnc1OC(C)[CH]C(=O)CC(C)(C)C | 77.3 |
| C-C | CO[CH]C(C)Oc1nc[nH]c1C + CC(C)(C)C[C]=O | 77.0 |
| C-C | COC([C]=O)C(C)Oc1nc[nH]c1C + [CH2]C(C)(C)C | 84.7 |
| C-C | [CH2]C(=O)C(OC)C(C)Oc1nc[nH]c1C + C[C](C)C (tert-butyl radical) | 79.5 |
| C-C | COC(C(=O)C[C](C)C)C(C)Oc1nc[nH]c1C + [CH3] (methyl radical) | 86.0 |
| C-C | CO[CH]C(=O)CC(C)(C)C + C[CH]Oc1nc[nH]c1C | 72.1 |
| C-C | COC([CH]Oc1nc[nH]c1C)C(=O)CC(C)(C)C + [CH3] (methyl radical) | 88.2 |
| C-O | C[CH]C(OC)C(=O)CC(C)(C)C + Cc1[nH]cnc1[O] | 58.7 |
| C-O | COC(C(=O)CC(C)(C)C)C(C)[O] + Cc1[c]nc[nH]1 | 105.3 |
| C-C | COC(C(=O)CC(C)(C)C)C(C)Oc1[c][nH]cn1 + [CH3] (methyl radical) | 110.5 |
| C-H | [CH2]OC(C(=O)CC(C)(C)C)C(C)Oc1nc[nH]c1C + [H] (hydrogen atom) | 95.8 |
| C-H | CO[C](C(=O)CC(C)(C)C)C(C)Oc1nc[nH]c1C + [H] (hydrogen atom) | 84.6 |
| C-H | COC(C(=O)[CH]C(C)(C)C)C(C)Oc1nc[nH]c1C + [H] (hydrogen atom) | 90.5 |
| C-H | [CH2]C(C)(C)CC(=O)C(OC)C(C)Oc1nc[nH]c1C + [H] (hydrogen atom) | 100.1 |
| C-H | COC([C](C)Oc1nc[nH]c1C)C(=O)CC(C)(C)C + [H] (hydrogen atom) | 94.8 |
| C-H | [CH2]C(Oc1nc[nH]c1C)C(OC)C(=O)CC(C)(C)C + [H] (hydrogen atom) | 100.5 |
| C-H | COC(C(=O)CC(C)(C)C)C(C)Oc1n[c][nH]c1C + [H] (hydrogen atom) | 116.7 |
| N-H | COC(C(=O)CC(C)(C)C)C(C)OC1=C(C)[N]C=N1 + [H] (hydrogen atom) | 81.2 |
| C-H | [CH2]c1[nH]cnc1OC(C)C(OC)C(=O)CC(C)(C)C + [H] (hydrogen atom) | 85.1 |